Computed conformers (gas phase, atoms numbered as in the SMILES, hydrogens last, from a machine-learned potential, ±0.1 kcal/mol)

COC[C@H](OC(C)=O)OC(F)(F)F

| conformer | shape | energy above the lowest (kcal/mol) |
| --- | --- | --- |
| 1 | C1-O2-C3-C4 178°; O2-C3-C4-O5 -65°; C3-C4-O5-C6 128°; C4-O5-C6-C7 178°; C3-C4-O9-C10 -154° | 0.00 |
| 2 | C1-O2-C3-C4 180°; O2-C3-C4-O5 -175°; C3-C4-O5-C6 95°; C4-O5-C6-C7 174°; C3-C4-O9-C10 -149° | 0.57 |
| 3 | C1-O2-C3-C4 79°; O2-C3-C4-O5 -176°; C3-C4-O5-C6 96°; C4-O5-C6-C7 177°; C3-C4-O9-C10 -148° | 0.92 |
| 4 | C1-O2-C3-C4 178°; O2-C3-C4-O5 -70°; C3-C4-O5-C6 153°; C4-O5-C6-C7 178°; C3-C4-O9-C10 -105° | 0.94 |
| 5 | C1-O2-C3-C4 72°; O2-C3-C4-O5 38°; C3-C4-O5-C6 81°; C4-O5-C6-C7 180°; C3-C4-O9-C10 -148° | 1.99 |

O=C(c1nnon1)c1nnsn1

| conformer | shape | energy above the lowest (kcal/mol) |
| --- | --- | --- |
| 1 | O1-C2-C3-N4 -20°; O1-C2-C8-N9 -27° | 0.00 |
| 2 | O1-C2-C3-N4 -148°; O1-C2-C8-N9 26° | 0.54 |
| 3 | O1-C2-C3-N4 -146°; O1-C2-C8-N9 -152° | 0.59 |

OCCCc1nn(B(O)OCO)nc1Cl

| conformer | shape | energy above the lowest (kcal/mol) |
| --- | --- | --- |
| 1 | H16-O1-C2-C3 -176°; O1-C2-C3-C4 -53°; C2-C3-C4-C5 -55°; C3-C4-C5-N6 91°; N6-N7-B8-O9 -176°; hydrogen bond O9-H···N13 2.26 Å; hydrogen bond O12-H···N6 2.00 Å | 0.00 |
| 2 | H16-O1-C2-C3 -69°; O1-C2-C3-C4 -61°; C2-C3-C4-C5 -68°; C3-C4-C5-N6 105°; N6-N7-B8-O9 0°; hydrogen bond O9-H···N6 2.26 Å | 3.55 |
| 3 | H16-O1-C2-C3 68°; O1-C2-C3-C4 64°; C2-C3-C4-C5 70°; C3-C4-C5-N6 -105°; N6-N7-B8-O9 178°; hydrogen bond O9-H···N13 2.27 Å | 3.90 |
| 4 | H16-O1-C2-C3 177°; O1-C2-C3-C4 178°; C2-C3-C4-C5 64°; C3-C4-C5-N6 -101°; N6-N7-B8-O9 176°; hydrogen bond O9-H···N13 2.21 Å | 5.67 |
| 5 | H16-O1-C2-C3 171°; O1-C2-C3-C4 -61°; C2-C3-C4-C5 -63°; C3-C4-C5-N6 -67°; N6-N7-B8-O9 -4° | 7.74 |

C[P@](CC(N)=O)[C@H]1CCN[C@@H]2C[C@@H](CO)N[C@H]21

| conformer | shape | energy above the lowest (kcal/mol) |
| --- | --- | --- |
| 1 | C1-P2-C3-C4 171°; P2-C3-C4-N5 -53°; C3-C4-N5-H23 174°; C1-P2-C7-C8 146°; C12-C13-C14-O15 180°; P2 on C7 axial; C12 on C11 equatorial; N16 on C17 equatorial | 0.00 |
| 2 | C1-P2-C3-C4 -43°; P2-C3-C4-N5 106°; C3-C4-N5-H23 2°; C1-P2-C7-C8 150°; C12-C13-C14-O15 63°; P2 on C7 axial; C12 on C11 equatorial; N16 on C17 equatorial | 0.90 |
| 3 | C1-P2-C3-C4 -56°; P2-C3-C4-N5 -118°; C3-C4-N5-H23 17°; C1-P2-C7-C8 -98°; C12-C13-C14-O15 63°; P2 on C7 axial; C12 on C11 equatorial; N16 on C17 equatorial; hydrogen bond O15-H···O6 2.09 Å; hydrogen bond N16-H···O6 2.17 Å | 1.50 |
| 4 | C1-P2-C3-C4 -65°; P2-C3-C4-N5 -144°; C3-C4-N5-H23 -11°; C1-P2-C7-C8 150°; C12-C13-C14-O15 -179°; P2 on C7 axial; C12 on C11 equatorial; N16 on C17 equatorial | 2.01 |
| 5 | C1-P2-C3-C4 66°; P2-C3-C4-N5 -107°; C3-C4-N5-H23 175°; C1-P2-C7-C8 148°; C12-C13-C14-O15 -180°; P2 on C7 axial; C12 on C11 equatorial; N16 on C17 equatorial | 2.57 |

C[P@](CC(N)=O)[C@H]1CCN[C@@H]2C[C@@H](CO)N[C@@H]21

| conformer | shape | energy above the lowest (kcal/mol) |
| --- | --- | --- |
| 1 | C1-P2-C3-C4 -55°; P2-C3-C4-N5 -102°; C3-C4-N5-H23 -174°; C1-P2-C7-C8 173°; C12-C13-C14-O15 68°; P2 on C7 axial; C12 on C11 equatorial; N16 on C17 axial; hydrogen bond O15-H···N16 2.23 Å | 0.00 |
| 2 | C1-P2-C3-C4 -54°; P2-C3-C4-N5 100°; C3-C4-N5-H23 -179°; C1-P2-C7-C8 173°; C12-C13-C14-O15 173°; hydrogen bond O15-H···N16 2.21 Å | 0.39 |
| 3 | C1-P2-C3-C4 64°; P2-C3-C4-N5 59°; C3-C4-N5-H23 -172°; C1-P2-C7-C8 174°; C12-C13-C14-O15 174°; hydrogen bond O15-H···N16 2.23 Å | 1.88 |
| 4 | C1-P2-C3-C4 -64°; P2-C3-C4-N5 90°; C3-C4-N5-H23 -173°; C1-P2-C7-C8 165°; C12-C13-C14-O15 178° | 2.32 |
| 5 | C1-P2-C3-C4 171°; P2-C3-C4-N5 -44°; C3-C4-N5-H23 18°; C1-P2-C7-C8 151°; C12-C13-C14-O15 171°; P2 on C7 equatorial; C12 on C11 axial; N16 on C17 equatorial | 2.59 |

C[P@](CC(N)=O)[C@@H]1CCN[C@H]2C[C@@H](CO)N[C@@H]21

| conformer | shape | energy above the lowest (kcal/mol) |
| --- | --- | --- |
| 1 | C1-P2-C3-C4 -33°; P2-C3-C4-N5 105°; C3-C4-N5-H23 175°; C1-P2-C7-C8 -42°; C12-C13-C14-O15 176°; P2 on C7 axial; C12 on C11 equatorial; N16 on C17 equatorial; hydrogen bond O15-H···N16 2.28 Å | 0.00 |
| 2 | C1-P2-C3-C4 125°; P2-C3-C4-N5 79°; C3-C4-N5-H23 -169°; C1-P2-C7-C8 -57°; C12-C13-C14-O15 176°; P2 on C7 axial; C12 on C11 equatorial; N16 on C17 equatorial; hydrogen bond N5-H···N16 2.09 Å | 0.49 |
| 3 | C1-P2-C3-C4 72°; P2-C3-C4-N5 53°; C3-C4-N5-H23 -18°; C1-P2-C7-C8 -46°; C12-C13-C14-O15 -61°; P2 on C7 axial; C12 on C11 equatorial; N16 on C17 equatorial | 3.31 |
| 4 | C1-P2-C3-C4 167°; P2-C3-C4-N5 159°; C3-C4-N5-H23 16°; C1-P2-C7-C8 -79°; C12-C13-C14-O15 172°; P2 on C7 axial; C12 on C11 equatorial; N16 on C17 equatorial | 3.37 |
| 5 | C1-P2-C3-C4 171°; P2-C3-C4-N5 -48°; C3-C4-N5-H23 18°; C1-P2-C7-C8 -157°; C12-C13-C14-O15 63°; P2 on C7 axial; C12 on C11 equatorial; N16 on C17 equatorial | 3.91 |